Relaxed molecules: calculated positions (Å); atoms in no particular order

25
C7H15NOS
O 1.205 0.402 0.844
C 0.667 2.514 2.587
H 0.840 -1.868 0.149
H 1.754 -1.978 -2.123
H -0.619 -2.820 -0.178
N 0.821 3.304 1.369
C -0.187 -1.818 -0.211
H 1.348 4.144 1.562
C -0.236 -1.260 -1.630
H 0.729 -1.664 -3.526
C -1.644 -1.307 -2.204
C 0.735 -2.043 -2.505
H 1.353 2.769 0.695
H 1.604 2.069 2.939
H -1.667 -0.879 -3.206
C 0.109 0.392 1.356
H -2.348 -0.755 -1.583
H -1.990 -2.342 -2.275
H 0.452 -3.098 -2.541
H -1.297 1.837 2.024
H 0.097 -0.220 -1.586
H 0.299 3.171 3.374
S -1.110 -0.845 0.998
C -0.354 1.413 2.371
H -0.558 0.881 3.303

Bonds of each atom but hydrogen, with their lengths:
O1: C16 1.210
C2: N6 1.460, H14 1.095, H22 1.089, C24 1.517
N6: C2 1.460, H8 1.010, H13 1.012
C7: H3 1.089, H5 1.092, C9 1.526, S23 1.806
C9: C7 1.526, C11 1.521, C12 1.524, H21 1.093
C11: C9 1.521, H15 1.090, H17 1.089, H18 1.094
C12: H4 1.090, C9 1.524, H10 1.089, H19 1.093
C16: O1 1.210, S23 1.773, C24 1.512
S23: C7 1.806, C16 1.773
C24: C2 1.517, C16 1.512, H20 1.091, H25 1.092

Double bond: O1=C16

SMILES: CC(C)CSC(=O)CCN

Atoms in the order of the SMILES: C12, C9, C11, C7, S23, C16, O1, C24, C2, N6


31
C11H13F3O4
O 0.831 2.542 2.404
F -2.611 3.007 0.113
H -0.635 -0.531 -2.860
C 1.515 -2.218 -0.843
C 1.080 -1.536 -4.376
C -0.764 -0.651 -0.727
C -0.008 0.297 2.502
H 1.059 -0.445 -4.369
H 2.402 -2.832 -0.908
F -1.210 4.207 1.210
H 1.000 -0.067 2.703
O -1.203 1.985 1.391
C 0.963 -1.713 -2.022
C -1.369 3.044 0.584
H -0.843 -1.653 2.449
O -0.553 0.631 3.771
H 0.528 2.477 3.317
H 1.741 -1.881 -5.163
H -1.840 -0.431 1.663
H 0.679 1.412 0.758
H -1.653 -0.035 -0.692
C -0.816 -0.783 1.792
C 0.925 -1.934 0.375
F -0.532 3.035 -0.455
C 0.155 1.577 1.694
H 0.073 -1.918 -4.551
H 1.362 -2.335 1.281
O 1.615 -2.043 -3.168
H -1.477 0.863 3.636
C -0.226 -1.141 0.455
C -0.184 -0.929 -1.965

Bonds of each atom but hydrogen, with their lengths:
O1: H17 0.964, C25 1.376
F2: C14 1.329
C4: H9 1.081, C13 1.396, C23 1.383
C5: H8 1.091, H18 1.084, H26 1.091, O28 1.415
C6: H21 1.082, C30 1.388, C31 1.395
C7: H11 1.090, O16 1.421, C22 1.524, C25 1.522
F10: C14 1.330
O12: C14 1.342, C25 1.450
C13: C4 1.396, O28 1.359, C31 1.391
C14: F2 1.329, F10 1.330, O12 1.342, F24 1.334
O16: C7 1.421, H29 0.962
C22: C7 1.524, H15 1.091, H19 1.090, C30 1.505
C23: C4 1.383, H27 1.083, C30 1.400
F24: C14 1.334
C25: O1 1.376, C7 1.522, O12 1.450, H20 1.085
O28: C5 1.415, C13 1.359
C30: C6 1.388, C22 1.505, C23 1.400
C31: H3 1.078, C6 1.395, C13 1.391

Aromatic bonds: C4:C13, C4:C23, C6:C30, C6:C31, C13:C31, C23:C30

C7 [C@H]: H11, O16, C25 anticlockwise seen from C22
C25 [C@H]: H20, O1, O12 anticlockwise seen from C7

SMILES: COc1ccc(C[C@H](O)[C@H](O)OC(F)(F)F)cc1

Atoms in the order of the SMILES: C5, O28, C13, C4, C23, C30, C22, C7, O16, C25, O1, O12, C14, F24, F10, F2, C6, C31


24
C6H13N3O2
O -0.430 2.284 -0.513
N 0.893 -0.973 1.395
H -2.526 1.757 0.579
H -0.492 -1.534 -0.868
H 1.823 2.284 -0.663
C 1.866 0.359 -1.309
N -1.284 0.233 -0.100
C 0.453 0.535 -1.842
H -2.914 0.126 1.176
C -0.393 -1.641 1.264
H -1.531 1.028 1.840
H -2.060 -1.694 -0.090
H 0.463 1.299 -2.618
C -1.086 -1.203 -0.022
H 3.289 1.416 -0.349
H -1.009 -1.366 2.122
N 2.431 1.504 -0.862
H -0.336 -2.736 1.248
H 1.293 -1.142 2.306
H 0.134 -0.405 -2.273
C -2.111 0.822 0.939
C -0.454 1.081 -0.754
H 1.552 -1.313 0.703
O 2.428 -0.723 -1.310

Bonds of each atom but hydrogen, with their lengths:
O1: C22 1.227
N2: C10 1.455, H19 1.009, H23 1.014
C6: C8 1.520, N17 1.353, O24 1.219
N7: C14 1.452, C21 1.453, C22 1.355
C8: C6 1.520, H13 1.089, H20 1.082, C22 1.518
C10: N2 1.455, C14 1.525, H16 1.091, H18 1.097
C14: H4 1.085, N7 1.452, C10 1.525, H12 1.093
N17: H5 1.009, C6 1.353, H15 1.004
C21: H3 1.084, N7 1.453, H9 1.089, H11 1.091
C22: O1 1.227, N7 1.355, C8 1.518
O24: C6 1.219

Double bonds: O1=C22, C6=O24

SMILES: CN(CCN)C(=O)CC(N)=O

Atoms in the order of the SMILES: C21, N7, C14, C10, N2, C22, O1, C8, C6, N17, O24


18
C5H9NO2S
H -0.516 -1.281 -2.752
S -1.201 0.592 -1.418
O -0.178 -2.111 1.163
H -0.747 1.530 1.085
H -0.732 0.064 2.080
O 1.634 1.753 2.096
C -1.444 -0.736 -2.602
C 1.887 1.759 0.685
H -2.214 -1.416 -2.251
C -0.690 -0.304 -0.010
N -0.631 -1.580 -0.068
C -0.322 0.531 1.185
H -0.216 -3.054 0.995
H 1.322 2.494 0.124
C 1.174 0.652 1.315
H 1.705 -0.276 1.490
H -1.756 -0.260 -3.527
H 2.926 1.643 0.408

Bonds of each atom but hydrogen, with their lengths:
S2: C7 1.796, C10 1.745
O3: N11 1.415, H13 0.959
O6: C8 1.434, C15 1.426
C7: H1 1.087, S2 1.796, H9 1.086, H17 1.086
C8: O6 1.434, H14 1.084, C15 1.460, H18 1.082
C10: S2 1.745, N11 1.279, C12 1.504
N11: O3 1.415, C10 1.279
C12: H4 1.090, H5 1.090, C10 1.504, C15 1.507
C15: O6 1.426, C8 1.460, C12 1.507, H16 1.083

Double bond: C10=N11

C10=N11 E: S2 and O3 on opposite sides

SMILES: CS/C(C[C@H]1CO1)=N/O

Atoms in the order of the SMILES: C7, S2, C10, C12, C15, C8, O6, N11, O3